**Isomers, calculated (isolated molecules, 298.15 K)**

C9H18O4 (±0.2 kcal/mol)

{"isomer": "CC(=O)O[C@@H](O)[C@H](O)CC(C)(C)C", "enthalpy_above_the_lowest_of_these_kcal_per_mol": 0.0}
{"isomer": "CC(=O)O[C@@H](O)[C@@H](O)CC(C)(C)C", "enthalpy_above_the_lowest_of_these_kcal_per_mol": 0.5}

C7H6N6O (±0.6 kcal/mol)

{"isomer": "O=C(Nc1nnc[nH]1)c1ccncn1", "enthalpy_above_the_lowest_of_these_kcal_per_mol": 0.0}
{"isomer": "O=C(Nc1nc[nH]n1)c1ccnnc1", "enthalpy_above_the_lowest_of_these_kcal_per_mol": 28.1}
{"isomer": "O=C(Nc1cnnnc1)c1c[nH]cn1", "enthalpy_above_the_lowest_of_these_kcal_per_mol": 32.4}
{"isomer": "O=C(Nc1ccnnc1)n1ccnn1", "enthalpy_above_the_lowest_of_these_kcal_per_mol": 39.4}
{"isomer": "Cc1nncc(/N=N/c2ccno2)n1", "enthalpy_above_the_lowest_of_these_kcal_per_mol": 95.7}

C12H15NO2 (±0.7 kcal/mol)

{"isomer": "C=C(C)CC(=O)OCc1ccc(N)cc1", "enthalpy_above_the_lowest_of_these_kcal_per_mol": 0.0}
{"isomer": "C=CCCOC(=O)Cc1ccc(N)cc1", "enthalpy_above_the_lowest_of_these_kcal_per_mol": 2.4}
{"isomer": "C=CCCC(=O)NCOc1ccccc1", "enthalpy_above_the_lowest_of_these_kcal_per_mol": 8.9}
{"isomer": "CC/C=N/OC(=O)Cc1ccc(C)cc1", "enthalpy_above_the_lowest_of_these_kcal_per_mol": 27.2}

C15H17ClO (±0.3 kcal/mol)

{"isomer": "C=C[C@H](C[C@H](C=C)[C@H]1CO1)c1ccc(Cl)cc1", "enthalpy_above_the_lowest_of_these_kcal_per_mol": 0.0}
{"isomer": "C=C[C@H](C[C@H](C=C)[C@@H]1CO1)c1ccc(Cl)cc1", "enthalpy_above_the_lowest_of_these_kcal_per_mol": 0.2}
{"isomer": "C=C[C@@H](C[C@H](C=C)[C@H]1CO1)c1ccc(Cl)cc1", "enthalpy_above_the_lowest_of_these_kcal_per_mol": 0.3}
{"isomer": "C=C[C@@H](C[C@H](C=C)[C@@H]1CO1)c1ccc(Cl)cc1", "enthalpy_above_the_lowest_of_these_kcal_per_mol": 1.3}